**Bond strengths (computed, isolated molecules, 298.15 K, from a machine-learned potential, ±2 kJ/mol)**

**N=C(Cc1ccncc1)OCOC(F)(F)F**

bond: radicals formed; bond dissociation enthalpy (kJ/mol)
C-O: N=C([O])Cc1ccncc1 + [CH2]OC(F)(F)F; 347.7
C-C: N=[C]OCOC(F)(F)F + [CH2]c1ccncc1; 356.3
C-H: N=C([CH]c1ccncc1)OCOC(F)(F)F + [H]; 369.7
C-O: N=[C]Cc1ccncc1 + [O]COC(F)(F)F; 405.3
C-C: [CH2]C(=N)OCOC(F)(F)F + [c]1ccncc1; 407.1
C-O: [CH2]OC(=N)Cc1ccncc1 + [O]C(F)(F)F; 416.1
N-H: [N]=C(Cc1ccncc1)OCOC(F)(F)F + [H]; 418.3
C-O: N=C(Cc1ccncc1)OC[O] + F[C](F)F; 422.4
C-H: N=C(Cc1ccncc1)O[CH]OC(F)(F)F + [H]; 423.2
C-H: N=C(Cc1c[c]ncc1)OCOC(F)(F)F + [H]; 450.0
C-H: N=C(Cc1[c]cncc1)OCOC(F)(F)F + [H]; 474.8
C-F: N=C(Cc1ccncc1)OCO[C](F)F + [F]; 534.7

**C#CCNC(=O)OCC**

C-H: C#C[CH]NC(=O)OCC + [H]; 342.8
C-N: C#C[CH2] + CCOC([NH])=O; 344.0
C-O: C#CCNC([O])=O + [CH2]C; 376.9
C-C: C#CCNC(=O)O[CH2] + [CH3]; 377.6
C-H: C#CCNC(=O)O[CH]C + [H]; 409.2
C-O: C#CCN[C]=O + CC[O]; 416.0
C-N: C#CC[NH] + CCO[C]=O; 422.0
C-H: C#CCNC(=O)OC[CH2] + [H]; 430.5
N-H: C#CC[N]C(=O)OCC + [H]; 453.6
C-C: [C]#C + [CH2]NC(=O)OCC; 485.8
C-H: [C]#CCNC(=O)OCC + [H]; 557.3

**C#CCNC(=O)OCC#N**

C-O: C#CCNC([O])=O + [CH2]C#N; 323.4
C-H: C#C[CH]NC(=O)OCC#N + [H]; 346.6
C-N: C#C[CH2] + N#CCOC([NH])=O; 350.3
C-H: C#CCNC(=O)O[CH]C#N + [H]; 376.6
C-O: C#CCN[C]=O + N#CC[O]; 417.3
C-N: C#CC[NH] + N#CCO[C]=O; 433.4
N-H: C#CC[N]C(=O)OCC#N + [H]; 458.6
C-C: C#CCNC(=O)O[CH2] + [C]#N; 479.0
C-C: [C]#C + [CH2]NC(=O)OCC#N; 487.5
C-H: [C]#CCNC(=O)OCC#N + [H]; 560.2

**C#CCNC(=O)OCC(C)(C)C**

C-H: C#C[CH]NC(=O)OCC(C)(C)C + [H]; 343.0
C-N: C#C[CH2] + CC(C)(C)COC([NH])=O; 343.3
C-C: C#CCNC(=O)O[CH2] + C[C](C)C; 366.0
C-C: C#CCNC(=O)OC[C](C)C + [CH3]; 366.3
C-O: C#CCNC([O])=O + [CH2]C(C)(C)C; 381.6
C-O: C#CCN[C]=O + CC(C)(C)C[O]; 412.6
C-H: C#CCNC(=O)O[CH]C(C)(C)C + [H]; 413.2
C-N: C#CC[NH] + CC(C)(C)CO[C]=O; 421.6
C-H: C#CCNC(=O)OCC([CH2])(C)C + [H]; 428.5
N-H: C#CC[N]C(=O)OCC(C)(C)C + [H]; 452.6
C-C: [C]#C + [CH2]NC(=O)OCC(C)(C)C; 486.2
C-H: [C]#CCNC(=O)OCC(C)(C)C + [H]; 557.3